**Calculated conformers (gas phase, atoms numbered as in the SMILES, hydrogens last, ±0.4 kJ/mol)**

**C[P@](COc1ccccn1)c1nc2ccccc2[nH]1**

| conformer | shape | relative energy (kJ/mol) |
| --- | --- | --- |
| 1 | C1-P2-C3-O4 -44°; P2-C3-O4-C5 -122°; C3-O4-C5-C6 -167°; C1-P2-C11-N12 -51°; hydrogen bond N19-H···N10 2.04 Å | 0.00 |
| 2 | C1-P2-C3-O4 -174°; P2-C3-O4-C5 -81°; C3-O4-C5-C6 175°; C1-P2-C11-N12 -41° | 7.16 |
| 3 | C1-P2-C3-O4 -173°; P2-C3-O4-C5 -179°; C3-O4-C5-C6 -178°; C1-P2-C11-N12 -34° | 7.21 |
| 4 | C1-P2-C3-O4 -46°; P2-C3-O4-C5 175°; C3-O4-C5-C6 -177°; C1-P2-C11-N12 -107° | 7.23 |

**C[P@](CS(=O)(=O)CO)N(N)c1ccno1**

| conformer | shape | relative energy (kJ/mol) |
| --- | --- | --- |
| 1 | C1-P2-C3-S4 -163°; P2-C3-S4-O5 62°; C3-S4-C7-O8 -66°; S4-C7-O8-H23 -57°; C1-P2-N9-N10 53°; hydrogen bond N10-H···O5 2.29 Å | 0.00 |
| 2 | C1-P2-C3-S4 175°; P2-C3-S4-O5 -89°; C3-S4-C7-O8 -63°; S4-C7-O8-H23 -55°; C1-P2-N9-N10 -148°; hydrogen bond N10-H···O6 2.16 Å | 3.63 |
| 3 | C1-P2-C3-S4 -164°; P2-C3-S4-O5 77°; C3-S4-C7-O8 -65°; S4-C7-O8-H23 -57°; C1-P2-N9-N10 52°; hydrogen bond N10-H···O5 2.26 Å | 4.44 |
| 4 | C1-P2-C3-S4 -34°; P2-C3-S4-O5 77°; C3-S4-C7-O8 65°; S4-C7-O8-H23 57°; C1-P2-N9-N10 24°; hydrogen bond N10-H···O6 2.00 Å | 9.30 |
| 5 | C1-P2-C3-S4 -179°; P2-C3-S4-O5 51°; C3-S4-C7-O8 -64°; S4-C7-O8-H23 -54°; C1-P2-N9-N10 -147°; hydrogen bond N10-H···O5 2.27 Å | 10.61 |

**C[P@](CS(=O)(=O)N[C@H]1CSCC[C@H]1C(F)(F)F)c1ccccc1**

| conformer | shape | relative energy (kJ/mol) |
| --- | --- | --- |
| 1 | C1-P2-C3-S4 85°; P2-C3-S4-O5 -174°; C3-S4-N7-C8 102°; S4-N7-C8-C9 89°; C12-C13-C14-F15 171°; N7 on C8 axial; C14 on C13 equatorial | 0.00 |
| 2 | C1-P2-C3-S4 -165°; P2-C3-S4-O5 -163°; C3-S4-N7-C8 118°; S4-N7-C8-C9 100°; C12-C13-C14-F15 173°; N7 on C8 axial; C14 on C13 equatorial | 0.35 |
| 3 | C1-P2-C3-S4 -35°; P2-C3-S4-O5 -49°; C3-S4-N7-C8 94°; S4-N7-C8-C9 90°; C12-C13-C14-F15 174°; N7 on C8 axial; C14 on C13 equatorial | 3.74 |
| 4 | C1-P2-C3-S4 85°; P2-C3-S4-O5 -178°; C3-S4-N7-C8 -84°; S4-N7-C8-C9 120°; C12-C13-C14-F15 58°; N7 on C8 axial; C14 on C13 equatorial | 8.14 |
| 5 | C1-P2-C3-S4 -35°; P2-C3-S4-O5 62°; C3-S4-N7-C8 -172°; S4-N7-C8-C9 87°; C12-C13-C14-F15 52°; N7 on C8 axial; C14 on C13 equatorial | 8.33 |

**C[P@](CS(=O)(=O)N[C@@H]1CSCC[C@@H]1C(F)(F)F)c1ccccc1**

| conformer | shape | relative energy (kJ/mol) |
| --- | --- | --- |
| 1 | C1-P2-C3-S4 79°; P2-C3-S4-O5 -69°; C3-S4-N7-C8 -97°; S4-N7-C8-C9 -93°; C12-C13-C14-F15 -174°; N7 on C8 axial; C14 on C13 equatorial | 0.00 |
| 2 | C1-P2-C3-S4 170°; P2-C3-S4-O5 -82°; C3-S4-N7-C8 -94°; S4-N7-C8-C9 -91°; C12-C13-C14-F15 -174°; N7 on C8 axial; C14 on C13 equatorial | 1.00 |
| 3 | C1-P2-C3-S4 81°; P2-C3-S4-O5 174°; C3-S4-N7-C8 70°; S4-N7-C8-C9 -110°; C12-C13-C14-F15 62°; N7 on C8 axial; C14 on C13 equatorial | 2.84 |
| 4 | C1-P2-C3-S4 174°; P2-C3-S4-O5 168°; C3-S4-N7-C8 -179°; S4-N7-C8-C9 -88°; C12-C13-C14-F15 64°; N7 on C8 axial; C14 on C13 equatorial | 5.79 |

**C[P@](CS(=O)(=O)Nc1ccccc1)c1cnsc1**

| conformer | shape | relative energy (kJ/mol) |
| --- | --- | --- |
| 1 | C1-P2-C3-S4 -61°; P2-C3-S4-O5 35°; C3-S4-N7-C8 -53°; S4-N7-C8-C9 144°; C1-P2-C14-C15 28° | 0.00 |
| 2 | C1-P2-C3-S4 95°; P2-C3-S4-O5 175°; C3-S4-N7-C8 49°; S4-N7-C8-C9 -125°; C1-P2-C14-C15 -8° | 1.82 |
| 3 | C1-P2-C3-S4 158°; P2-C3-S4-O5 52°; C3-S4-N7-C8 -54°; S4-N7-C8-C9 -60°; C1-P2-C14-C15 -17° | 2.82 |
| 4 | C1-P2-C3-S4 -164°; P2-C3-S4-O5 -23°; C3-S4-N7-C8 55°; S4-N7-C8-C9 -136°; C1-P2-C14-C15 15° | 3.70 |
| 5 | C1-P2-C3-S4 157°; P2-C3-S4-O5 -175°; C3-S4-N7-C8 -52°; S4-N7-C8-C9 -57°; C1-P2-C14-C15 174° | 4.94 |